## Bonds broken and formed (computed, gas phase, 298.15 K, bond dissociation enthalpies in kJ/mol, from a machine-learned potential, ±2 kJ/mol)

Oc1ccnc(S)n1 + chloromethane (CCl) -> COc1ccnc(S)n1 + hydrogen chloride (Cl); broken O-H in Oc1ccnc(S)n1 430.5, C-Cl in chloromethane (CCl) 349.7; formed O-C in COc1ccnc(S)n1 334.7, H-Cl in hydrogen chloride (Cl) 431.1; ΔH 780.2 - 765.8 = 14.4 kJ/mol

c1cnc(C2CO2)nc1 + ammonia (N) -> Nc1ncccn1 + ethylene oxide (C1CO1); broken C-C in c1cnc(C2CO2)nc1 447.6, N-H in ammonia (N) 448.6; formed C-N in Nc1ncccn1 465.8, C-H in ethylene oxide (C1CO1) 434.8; ΔH 896.2 - 900.6 = -4.4 kJ/mol

pyrimidine (c1cncnc1) + chlorine (ClCl) -> Clc1ncccn1 + hydrogen chloride (Cl); broken C-H in pyrimidine (c1cncnc1) 455.4, Cl-Cl in chlorine (ClCl) 242.0; formed C-Cl in Clc1ncccn1 390.6, H-Cl in hydrogen chloride (Cl) 431.1; ΔH 697.4 - 821.7 = -124.3 kJ/mol

CC#Cc1cnc[nH]1 + hydrogen peroxide (OO) -> Oc1cnc[nH]1 + CC#CO; broken C-C in CC#Cc1cnc[nH]1 618.2, O-O in hydrogen peroxide (OO) 209.5; formed C-O in Oc1cnc[nH]1 480.9, C-O in CC#CO 504.0; ΔH 827.7 - 984.9 = -157.2 kJ/mol

CC(C)c1cnc[nH]1 + chlorine (ClCl) -> chloromethane (CCl) + CC(Cl)c1cnc[nH]1; broken C-C in CC(C)c1cnc[nH]1 315.6, Cl-Cl in chlorine (ClCl) 242.0; formed C-Cl in chloromethane (CCl) 349.7, C-Cl in CC(Cl)c1cnc[nH]1 298.3; ΔH 557.6 - 648.0 = -90.4 kJ/mol

CP(C)c1cnc[nH]1 + hydrogen chloride (Cl) -> Clc1cnc[nH]1 + CPC; broken C-P in CP(C)c1cnc[nH]1 397.2, Cl-H in hydrogen chloride (Cl) 431.1; formed C-Cl in Clc1cnc[nH]1 422.1, P-H in CPC 335.3; ΔH 828.3 - 757.4 = 70.9 kJ/mol